Conformers (computed, isolated molecules, atoms numbered as in the SMILES, hydrogens last, machine-learned potential, ±0.4 kJ/mol)

**CP(C)N(C(=O)C1CCCCCC1)c1ccccn1**

conformer,shape,energy above the lowest (kJ/mol)
1,C1-P2-N4-C5 48°; P2-N4-C5-O6 5°; N4-C5-C7-C8 -170°; P2-N4-C14-C15 62°,0.00
2,C1-P2-N4-C5 -146°; P2-N4-C5-O6 177°; N4-C5-C7-C8 -146°; P2-N4-C14-C15 -117°,0.79
3,C1-P2-N4-C5 143°; P2-N4-C5-O6 -178°; N4-C5-C7-C8 84°; P2-N4-C14-C15 115°,1.70
4,C1-P2-N4-C5 55°; P2-N4-C5-O6 -9°; N4-C5-C7-C8 143°; P2-N4-C14-C15 98°,2.87
5,C1-P2-N4-C5 46°; P2-N4-C5-O6 7°; N4-C5-C7-C8 121°; P2-N4-C14-C15 59°,12.69

**CP(C)N(C(=O)[C@@H]1Oc2nnoc2[C@]1(S)/C=N/O)c1nnsn1**

conformer,shape,energy above the lowest (kJ/mol)
1,C1-P2-N4-C5 47°; P2-N4-C5-O6 5°; N4-C5-C7-O8 -148°; C13-C14-S15-H31 176°; C13-C14-C16-N17 -4°,0.00
2,C1-P2-N4-C5 53°; P2-N4-C5-O6 -2°; N4-C5-C7-O8 20°; C13-C14-S15-H31 168°; C13-C14-C16-N17 -2°,2.43
3,C1-P2-N4-C5 -173°; P2-N4-C5-O6 -4°; N4-C5-C7-O8 31°; C13-C14-S15-H31 -70°; C13-C14-C16-N17 11°,2.80
4,C1-P2-N4-C5 53°; P2-N4-C5-O6 1°; N4-C5-C7-O8 29°; C13-C14-S15-H31 -169°; C13-C14-C16-N17 146°,3.38
5,C1-P2-N4-C5 86°; P2-N4-C5-O6 -4°; N4-C5-C7-O8 30°; C13-C14-S15-H31 53°; C13-C14-C16-N17 7°,7.65

**CP(C)N(C(=O)NB(O)O)C(=O)c1nnn(C(F)(F)F)n1**

conformer,shape,energy above the lowest (kJ/mol)
1,C1-P2-N4-C5 108°; P2-N4-C5-O6 -138°; N4-C5-N7-B8 35°; C5-N7-B8-O9 -165°; N7-B8-O9-H29 -172°; hydrogen bond O10-H···N14 2.13 Å,0.00
2,C1-P2-N4-C5 107°; P2-N4-C5-O6 -137°; N4-C5-N7-B8 35°; C5-N7-B8-O9 18°; N7-B8-O9-H29 17°; hydrogen bond O9-H···N14 2.13 Å,0.00
3,C1-P2-N4-C5 109°; P2-N4-C5-O6 48°; N4-C5-N7-B8 -173°; C5-N7-B8-O9 176°; N7-B8-O9-H29 180°; hydrogen bond O10-H···O6 1.91 Å,0.89
4,C1-P2-N4-C5 32°; P2-N4-C5-O6 88°; N4-C5-N7-B8 -14°; C5-N7-B8-O9 6°; N7-B8-O9-H29 -3°,11.26
5,C1-P2-N4-C5 145°; P2-N4-C5-O6 160°; N4-C5-N7-B8 177°; C5-N7-B8-O9 177°; N7-B8-O9-H29 179°,18.22

**CP(C)N(C(=O)N[C@@]1(N)CC(N)(N)c2ccccc21)c1cn[nH]c1**

conformer,shape,energy above the lowest (kJ/mol)
1,C1-P2-N4-C5 50°; P2-N4-C5-O6 1°; N4-C5-N7-C8 163°; C5-N7-C8-N9 61°; N7-C8-N9-H32 63°; hydrogen bond N7-H···N13 2.21 Å; hydrogen bond N9-H···O6 2.14 Å,0.00
2,C1-P2-N4-C5 127°; P2-N4-C5-O6 -180°; N4-C5-N7-C8 -180°; C5-N7-C8-N9 51°; N7-C8-N9-H32 -61°; hydrogen bond N9-H···O6 2.25 Å,2.03
3,C1-P2-N4-C5 51°; P2-N4-C5-O6 0°; N4-C5-N7-C8 164°; C5-N7-C8-N9 61°; N7-C8-N9-H32 -56°; hydrogen bond N7-H···N12 2.20 Å; hydrogen bond N9-H···O6 2.09 Å,4.17
4,C1-P2-N4-C5 129°; P2-N4-C5-O6 -176°; N4-C5-N7-C8 -168°; C5-N7-C8-N9 -64°; N7-C8-N9-H32 54°; hydrogen bond N9-H···O6 2.20 Å,5.97
5,C1-P2-N4-C5 53°; P2-N4-C5-O6 -1°; N4-C5-N7-C8 -167°; C5-N7-C8-N9 48°; N7-C8-N9-H32 -69°; hydrogen bond N9-H···O6 2.23 Å,12.92

**CP(C)N(C(=O)N[C@@H]1CN(C(=O)O)CN1)c1c[nH]cn1**

conformer,shape,energy above the lowest (kJ/mol)
1,C1-P2-N4-C5 -54°; P2-N4-C5-O6 5°; N4-C5-N7-C8 177°; C5-N7-C8-C9 67°; C9-N10-C11-O12 -7°; hydrogen bond N7-H···N20 1.88 Å; hydrogen bond N15-H···O6 2.15 Å,0.00
2,C1-P2-N4-C5 -52°; P2-N4-C5-O6 2°; N4-C5-N7-C8 175°; C5-N7-C8-C9 -81°; C9-N10-C11-O12 -179°; hydrogen bond N7-H···N20 1.96 Å,5.49
3,C1-P2-N4-C5 53°; P2-N4-C5-O6 2°; N4-C5-N7-C8 176°; C5-N7-C8-C9 -89°; C9-N10-C11-O12 -4°; hydrogen bond N7-H···N20 1.94 Å,7.26
4,C1-P2-N4-C5 -122°; P2-N4-C5-O6 -171°; N4-C5-N7-C8 -167°; C5-N7-C8-C9 -67°; C9-N10-C11-O12 -10°,8.06
5,C1-P2-N4-C5 128°; P2-N4-C5-O6 -175°; N4-C5-N7-C8 -170°; C5-N7-C8-C9 -149°; C9-N10-C11-O12 -176°,8.25

**CP(C)N(C(=O)Nc1ccncn1)[C@@H]1CCCC[C@@H]1O**

conformer,shape,energy above the lowest (kJ/mol)
1,C1-P2-N4-C5 62°; P2-N4-C5-O6 157°; N4-C5-N7-C8 173°; C5-N7-C8-C9 0°; P2-N4-C14-C15 43°; N4 on C14 equatorial; O20 on C19 axial,0.00
2,C1-P2-N4-C5 62°; P2-N4-C5-O6 -25°; N4-C5-N7-C8 173°; C5-N7-C8-C9 -13°; P2-N4-C14-C15 47°; N4 on C14 axial; O20 on C19 equatorial; hydrogen bond N7-H···O20 1.94 Å,6.00
3,C1-P2-N4-C5 -128°; P2-N4-C5-O6 177°; N4-C5-N7-C8 179°; C5-N7-C8-C9 -1°; P2-N4-C14-C15 -113°; N4 on C14 axial; O20 on C19 equatorial,10.10
4,C1-P2-N4-C5 -60°; P2-N4-C5-O6 19°; N4-C5-N7-C8 -169°; C5-N7-C8-C9 0°; P2-N4-C14-C15 -135°; hydrogen bond N7-H···O20 1.95 Å,15.57
5,C1-P2-N4-C5 66°; P2-N4-C5-O6 -23°; N4-C5-N7-C8 176°; C5-N7-C8-C9 -7°; P2-N4-C14-C15 55°,17.87